Reaction thermochemistry, computed (gas phase, 298.15 K, ±0.03 eV):

reaction: type, reaction enthalpy (eV), ΔG (eV)
O=CCCC(=O)C1CC1 + methylamine (CN) -> CN=C(CCC=O)C1CC1 + water (O): imine formation with methylamine, 0.163, 0.221
O=CCCC(=O)C1CC1 + water (O) -> O=C(CCC(O)O)C1CC1: hydration of the carbonyl group, -0.278, 0.222